**Electron affinities of radicals (computed, isolated molecules, 298.15 K, ±0.02 eV)**

radical                anion                   electron affinity (eV)
COC(=O)[CH]C(C)SC      COC(=O)[CH-]C(C)SC      1.842
[O]S(=O)(=O)OC1CCCCC1  O=S(=O)([O-])OC1CCCCC1  4.725